Calculated reaction enthalpies from bond strengths (isolated molecules, 298.15 K, bond dissociation enthalpies in kJ/mol, machine-learned potential, ±2 kJ/mol)

CCc1cc(O)nc(SC)c1 + OO → CSc1cc(C(C)O)cc(O)n1 + O
Broken: C-H in CCc1cc(O)nc(SC)c1 370.7, O-O in OO 209.5
Formed: C-O in CSc1cc(C(C)O)cc(O)n1 352.9, H-O in O 496.4
ΔH = 580.2 - 849.3 = -269.1 kJ/mol